# Calculated proton affinities (gas phase, 298.15 K, from a machine-learned potential, ±0.02 eV)

## NCCCCCCF

ion formed	atom	proton affinity (eV)
[NH3+]CCCCCCF	N	9.916

## C=C(C=Cc1ccc(F)cc1)OC(F)(F)F

ion formed	atom	proton affinity (eV)
C=C(C=Cc1ccc(F)cc1)[OH+]C(F)(F)F	O	7.500

## CC(=O)Nc1cccc(NC(=O)CC#N)c1

ion formed	atom	proton affinity (eV)
CC(=[OH+])Nc1cccc(NC(=O)CC#N)c1	O	9.385
CC(=O)Nc1cccc(NC(=[OH+])CC#N)c1	O	8.985
CC(=O)Nc1cccc(NC(=O)CC#[NH+])c1	N	8.546

## NCC1CCC(=O)C(C=O)C1

ion formed	atom	proton affinity (eV)
[NH3+]CC1CCC(=O)C(C=O)C1	N	9.777

## NS(=O)(=O)c1c[nH]cn1

ion formed	atom	proton affinity (eV)
NS(=O)(=O)c1c[nH]c[nH+]1	N	9.429
NS(=O)(=[OH+])c1c[nH]cn1	O	8.647

## C1Cc2nonc2CS1

ion formed	atom	proton affinity (eV)
C1Cc2[nH+]onc2CS1	N	8.464
C1Cc2no[nH+]c2CS1	N	8.439
C1Cc2nonc2C[SH+]1	S	8.136

## N#Cc1nc2ccc(C3CC3)cc2[nH]1

ion formed	atom	proton affinity (eV)
N#Cc1[nH]c2cc(C3CC3)ccc2[nH+]1	N	9.438
[NH+]#Cc1nc2ccc(C3CC3)cc2[nH]1	N	8.333